Computed vibrations (gas phase, harmonic)

**C#Cc1coc(O)n1, C5H3NO2**

Frequencies (harmonic, cm-1): 140, 145, 301, 411, 424, 450, 551, 556, 620, 657, 678, 746, 756, 763, 989, 1007, 1138, 1206, 1249, 1294, 1498, 1606, 1674, 2184, 3315, 3466, 3825
Zero-point energy: 189.3 kJ/mol
Entropy at 298.15 K (vibrations below 60 cm^-1 counted as 60): 337.3 J/(mol K)
Rotational constants (GHz): 7.152, 1.360, 1.143

**O=C(O)[C@H]1CC[C@H](F)[C@H]([N+](=O)[O-])C1, C7H10FNO4**

Frequencies (harmonic, cm-1): 35, 51, 85, 109, 149, 187, 219, 284, 313, 334, 361, 433, 497, 522, 557, 592, 625, 656, 725, 750, 773, 820, 842, 888, 911, 943, 971, 1000, 1034, 1059, 1098, 1127, 1148, 1184, 1189, 1226, 1274, 1300, 1315, 1337, 1346, 1371, 1380, 1387, 1394, 1406, 1421, 1435, 1485, 1488, 1504, 1614, 1806, 3042, 3064, 3073, 3086, 3106, 3113, 3119, 3122, 3140, 3769
Zero-point energy: 476.1 kJ/mol
Entropy at 298.15 K (vibrations below 60 cm^-1 counted as 60): 448.7 J/(mol K)
Rotational constants (GHz): 1.369, 0.580, 0.489

**O=C(O)[C@H]1CC[C@H](F)[C@@H]([N+](=O)[O-])C1, C7H10FNO4**

Frequencies (harmonic, cm-1): 33, 45, 84, 101, 137, 186, 224, 269, 281, 296, 355, 420, 461, 494, 542, 545, 595, 650, 735, 745, 752, 814, 877, 903, 928, 962, 1010, 1027, 1067, 1096, 1123, 1126, 1168, 1171, 1188, 1247, 1276, 1293, 1301, 1329, 1339, 1354, 1373, 1382, 1398, 1406, 1420, 1434, 1496, 1503, 1511, 1620, 1819, 3031, 3043, 3049, 3067, 3081, 3110, 3113, 3115, 3126, 3770
Zero-point energy: 475.0 kJ/mol
Entropy at 298.15 K (vibrations below 60 cm^-1 counted as 60): 454.9 J/(mol K)
Rotational constants (GHz): 1.347, 0.499, 0.401

**C/C(=C/S)CCl, C4H7ClS**

Frequencies (harmonic, cm-1): 43, 147, 175, 184, 240, 257, 367, 457, 516, 726, 772, 836, 886, 930, 976, 1055, 1065, 1165, 1238, 1288, 1354, 1420, 1483, 1497, 1502, 1680, 2714, 3032, 3088, 3095, 3130, 3157, 3182
Zero-point energy: 261.1 kJ/mol
Entropy at 298.15 K (vibrations below 60 cm^-1 counted as 60): 368.9 J/(mol K)
Rotational constants (GHz): 3.009, 1.453, 1.058